Conformers of O=S(=O)(Nc1ncon1)[C@]1(C(F)F)C[C@H]2CNS[C@@H]2CS1, computed (gas phase, atoms numbered as in the SMILES, hydrogens last, ±0.4 kJ/mol)

| conformer | shape | relative energy (kJ/mol) |
| --- | --- | --- |
| 1 | O1-S2-N4-C5 -151°; S2-N4-C5-N6 151°; O1-S2-C10-C11 -37°; S2-C10-C11-F12 -62°; S2 on C10 axial; C11 on C10 equatorial; C16 on C15 equatorial; S18 on C19 equatorial | 0.00 |
| 2 | O1-S2-N4-C5 -18°; S2-N4-C5-N6 153°; O1-S2-C10-C11 -176°; S2-C10-C11-F12 -58°; S2 on C10 axial; C11 on C10 equatorial; C16 on C15 equatorial; S18 on C19 equatorial | 2.20 |
| 3 | O1-S2-N4-C5 171°; S2-N4-C5-N6 -23°; O1-S2-C10-C11 40°; S2-C10-C11-F12 63°; S2 on C10 axial; C11 on C10 equatorial; C16 on C15 equatorial; S18 on C19 equatorial | 4.12 |
| 4 | O1-S2-N4-C5 10°; S2-N4-C5-N6 -153°; O1-S2-C10-C11 -160°; S2-C10-C11-F12 -54°; S2 on C10 axial; C11 on C10 equatorial; C16 on C15 equatorial; S18 on C19 equatorial | 7.66 |
| 5 | O1-S2-N4-C5 -5°; S2-N4-C5-N6 -61°; O1-S2-C10-C11 59°; S2-C10-C11-F12 175°; S2 on C10 axial; C11 on C10 equatorial; C16 on C15 equatorial; S18 on C19 equatorial | 11.00 |